# Conformers, computed (gas phase, atoms numbered as in the SMILES, hydrogens last, ±0.4 kJ/mol)

## COC(=O)O/N=C/n1nnc([N+](=O)[O-])c1B(O)OC(C)=O

conformer: shape | energy above the lowest (kJ/mol)
1: C1-O2-C3-O4 0°; O2-C3-O5-N6 -175°; C3-O5-N6-C7 -166°; N6-C7-N8-N9 -174°; N10-C11-N12-O13 -5°; hydrogen bond O17-H···O21 1.88 Å | 0.0
2: C1-O2-C3-O4 0°; O2-C3-O5-N6 -178°; C3-O5-N6-C7 -177°; N6-C7-N8-N9 -9°; N10-C11-N12-O13 -148°; hydrogen bond O17-H···O21 1.86 Å | 28.9
3: C1-O2-C3-O4 0°; O2-C3-O5-N6 -180°; C3-O5-N6-C7 180°; N6-C7-N8-N9 34°; N10-C11-N12-O13 -1° | 47.3

## COC(=O)O/N=C\n1nnc([N+](=O)[O-])c1B(O)OC(C)=O

1: C1-O2-C3-O4 3°; O2-C3-O5-N6 -176°; C3-O5-N6-C7 -170°; N6-C7-N8-N9 -168°; N10-C11-N12-O13 5°; hydrogen bond O17-H···O21 1.89 Å | 0.0
2: C1-O2-C3-O4 -1°; O2-C3-O5-N6 177°; C3-O5-N6-C7 170°; N6-C7-N8-N9 -159°; N10-C11-N12-O13 3° | 16.4
3: C1-O2-C3-O4 -1°; O2-C3-O5-N6 177°; C3-O5-N6-C7 179°; N6-C7-N8-N9 -18°; N10-C11-N12-O13 147°; hydrogen bond O17-H···O21 1.87 Å | 30.1
4: C1-O2-C3-O4 1°; O2-C3-O5-N6 -178°; C3-O5-N6-C7 -177°; N6-C7-N8-N9 57°; N10-C11-N12-O13 179° | 43.4

## COC(=O)ON[C@]1(CO)[C@H](OC)C[C@@H](P(C)C)[C@H](P(C)C)[C@]1(F)Cl

1: C1-O2-C3-O4 -2°; O2-C3-O5-N6 172°; C3-O5-N6-C7 112°; O5-N6-C7-C8 -65°; N6-C7-C8-O9 -57°; hydrogen bond O9-H···O4 1.89 Å | 0.0
2: C1-O2-C3-O4 -1°; O2-C3-O5-N6 -171°; C3-O5-N6-C7 116°; O5-N6-C7-C8 -71°; N6-C7-C8-O9 55°; N6 on C7 equatorial; C8 on C7 axial; O11 on C10 axial; P15 on C14 equatorial; P19 on C18 equatorial; F23 on C22 equatorial; Cl24 on C22 axial | 11.8
3: C1-O2-C3-O4 1°; O2-C3-O5-N6 -177°; C3-O5-N6-C7 -136°; O5-N6-C7-C8 -65°; N6-C7-C8-O9 -57°; hydrogen bond N6-H···O4 2.06 Å | 12.2
4: C1-O2-C3-O4 0°; O2-C3-O5-N6 -178°; C3-O5-N6-C7 116°; O5-N6-C7-C8 50°; N6-C7-C8-O9 57° | 14.0
5: C1-O2-C3-O4 -2°; O2-C3-O5-N6 6°; C3-O5-N6-C7 -149°; O5-N6-C7-C8 -67°; N6-C7-C8-O9 -56°; N6 on C7 equatorial; C8 on C7 axial; O11 on C10 axial; P15 on C14 equatorial; P19 on C18 equatorial; F23 on C22 equatorial; Cl24 on C22 axial | 14.4

## COC(=O)ON[C@]1(CO)[C@H](OC)C[C@@H](P(C)C)[C@H](P(C)C)[C@@]1(F)Cl

1: C1-O2-C3-O4 1°; O2-C3-O5-N6 178°; C3-O5-N6-C7 134°; O5-N6-C7-C8 64°; N6-C7-C8-O9 157°; N6 on C7 equatorial; C8 on C7 axial; O11 on C10 axial; P15 on C14 equatorial; P19 on C18 equatorial; F23 on C22 axial; Cl24 on C22 equatorial; hydrogen bond N6-H···O4 2.07 Å | 0.0
2: C1-O2-C3-O4 1°; O2-C3-O5-N6 -180°; C3-O5-N6-C7 -129°; O5-N6-C7-C8 -69°; N6-C7-C8-O9 170°; N6 on C7 equatorial; C8 on C7 axial; O11 on C10 axial; P15 on C14 equatorial; P19 on C18 equatorial; F23 on C22 axial; Cl24 on C22 equatorial; hydrogen bond N6-H···O4 2.05 Å | 3.2
3: C1-O2-C3-O4 1°; O2-C3-O5-N6 179°; C3-O5-N6-C7 132°; O5-N6-C7-C8 72°; N6-C7-C8-O9 29°; N6 on C7 equatorial; C8 on C7 axial; O11 on C10 axial; P15 on C14 equatorial; P19 on C18 equatorial; F23 on C22 axial; Cl24 on C22 equatorial; hydrogen bond N6-H···O4 2.06 Å | 5.1
4: C1-O2-C3-O4 -1°; O2-C3-O5-N6 -177°; C3-O5-N6-C7 113°; O5-N6-C7-C8 168°; N6-C7-C8-O9 -71°; N6 on C7 equatorial; C8 on C7 axial; O11 on C10 axial; P15 on C14 equatorial; P19 on C18 equatorial; F23 on C22 axial; Cl24 on C22 equatorial; hydrogen bond N6-H···O4 2.02 Å | 8.7
5: C1-O2-C3-O4 2°; O2-C3-O5-N6 179°; C3-O5-N6-C7 135°; O5-N6-C7-C8 73°; N6-C7-C8-O9 -67°; hydrogen bond N6-H···O4 2.09 Å | 13.8

## COC(=O)ONC1(O)CC1

1: C1-O2-C3-O4 0°; O2-C3-O5-N6 -176°; C3-O5-N6-C7 92°; O5-N6-C7-O8 -55°; N6-C7-O8-H15 -58° | 0.0
2: C1-O2-C3-O4 0°; O2-C3-O5-N6 -179°; C3-O5-N6-C7 -123°; O5-N6-C7-O8 63°; N6-C7-O8-H15 -78°; hydrogen bond N6-H···O4 2.02 Å | 0.4
3: C1-O2-C3-O4 0°; O2-C3-O5-N6 177°; C3-O5-N6-C7 106°; O5-N6-C7-O8 62°; N6-C7-O8-H15 -69° | 2.2
4: C1-O2-C3-O4 0°; O2-C3-O5-N6 0°; C3-O5-N6-C7 112°; O5-N6-C7-O8 61°; N6-C7-O8-H15 -68° | 10.5
5: C1-O2-C3-O4 2°; O2-C3-O5-N6 -175°; C3-O5-N6-C7 -99°; O5-N6-C7-O8 74°; N6-C7-O8-H15 28°; hydrogen bond O8-H···O4 2.27 Å | 10.7